Conformers (calculated, gas phase, atoms numbered as in the SMILES, hydrogens last, ±0.4 kJ/mol):

CC[C@H]1C[C@@H](NC(C)=O)CO1

conformer: shape | relative energy (kJ/mol)
1: C1-C2-C3-C4 -178°; C4-C5-N6-C7 -81°; C5-N6-C7-C8 176° | 0.00
2: C1-C2-C3-C4 180°; C4-C5-N6-C7 -170°; C5-N6-C7-C8 -176° | 1.34
3: C1-C2-C3-C4 -180°; C4-C5-N6-C7 -167°; C5-N6-C7-C8 -175° | 1.36
4: C1-C2-C3-C4 -178°; C4-C5-N6-C7 -83°; C5-N6-C7-C8 175° | 6.65
5: C1-C2-C3-C4 66°; C4-C5-N6-C7 -83°; C5-N6-C7-C8 175° | 7.22

CC[C@H]1C[C@H](OC(C)=O)CO1

1: C1-C2-C3-C4 -177°; C4-C5-O6-C7 175°; C5-O6-C7-C8 180° | 0.00
2: C1-C2-C3-C4 67°; C4-C5-O6-C7 82°; C5-O6-C7-C8 -179° | 2.63
3: C1-C2-C3-C4 67°; C4-C5-O6-C7 81°; C5-O6-C7-C8 180° | 2.65
4: C1-C2-C3-C4 -60°; C4-C5-O6-C7 170°; C5-O6-C7-C8 179° | 4.44
5: C1-C2-C3-C4 -56°; C4-C5-O6-C7 77°; C5-O6-C7-C8 179° | 7.67

CC[C@H]1C[C@H](S(C)(=O)=O)CO1

1: C1-C2-C3-C4 -180°; C4-C5-S6-C7 72° | 0.00
2: C1-C2-C3-C4 -180°; C4-C5-S6-C7 -176° | 0.23
3: C1-C2-C3-C4 64°; C4-C5-S6-C7 72° | 0.94
4: C1-C2-C3-C4 -180°; C4-C5-S6-C7 -58° | 1.85

CC[C@H]1C[C@@H](S(C)(=O)=O)CO1

1: C1-C2-C3-C4 -179°; C4-C5-S6-C7 61° | 0.00
2: C1-C2-C3-C4 66°; C4-C5-S6-C7 62° | 0.66
3: C1-C2-C3-C4 -61°; C4-C5-S6-C7 63° | 2.86
4: C1-C2-C3-C4 -179°; C4-C5-S6-C7 -177° | 6.27
5: C1-C2-C3-C4 64°; C4-C5-S6-C7 176° | 8.65

CC[C@H]1C[C@@H](S)CO1

1: C1-C2-C3-C4 -177°; C4-C5-S6-H18 65° | 0.00
2: C1-C2-C3-C4 180°; C4-C5-S6-H18 57° | 0.38
3: C1-C2-C3-C4 178°; C4-C5-S6-H18 -178° | 0.67
4: C1-C2-C3-C4 66°; C4-C5-S6-H18 58° | 1.11
5: C1-C2-C3-C4 -62°; C4-C5-S6-H18 64° | 1.46

CC[C@H]1C[C@H](c2ccccc2)CO1

1: C1-C2-C3-C4 -179°; C4-C5-C6-C7 -88° | 0.00
2: C1-C2-C3-C4 65°; C4-C5-C6-C7 -50° | 0.31
3: C1-C2-C3-C4 66°; C4-C5-C6-C7 -87° | 0.69
4: C1-C2-C3-C4 -61°; C4-C5-C6-C7 -87° | 2.82
5: C1-C2-C3-C4 -175°; C4-C5-C6-C7 14° | 4.94